Calculated deprotonation enthalpies (gas phase, 298.15 K, machine-learned potential, ±0.5 kcal/mol)

CS(=O)[SiH2]CCC(=O)O

ion formed: atom; deprotonation enthalpy (kcal/mol)
[CH2-]S(=O)[SiH2]CCC(=O)O: C; 363.2

CS[SiH2]CNC(C)=O

CS[SiH2]C[N-]C(C)=O: N; 352.2

C[SiH2]B(O)O

C[SiH2]B([O-])O: O; 352.0